Calculated positions (Å), molecules relaxed and distorted. Atoms in the order of the SMILES, hydrogens last

## C[Si](C)(C)[C@H]1C=CCC[C@@H]1C(F)(F)F

195.3 kcal/mol higher:
| atom | x (Å) | y (Å) | z (Å) |
| --- | --- | --- | --- |
| C1 | 0.131 | 0.113 | -2.937 |
| Si2 | -0.636 | 0.650 | -1.412 |
| C3 | -2.122 | -0.334 | -1.126 |
| C4 | -1.074 | 2.620 | -1.544 |
| C5 | 0.641 | 0.433 | 0.154 |
| C6 | -0.068 | 1.108 | 1.257 |
| C7 | -0.511 | 0.298 | 2.735 |
| C8 | -0.071 | -1.036 | 2.561 |
| C9 | 0.172 | -1.754 | 1.092 |
| C10 | 1.097 | -0.972 | 0.228 |
| C11 | 2.389 | -0.848 | 0.936 |
| F12 | 2.622 | -0.228 | 1.984 |
| F13 | 2.754 | -2.194 | 1.020 |
| F14 | 3.110 | -0.447 | -0.113 |
| H15 | -0.464 | 0.349 | -3.686 |
| H16 | 1.182 | 0.585 | -2.912 |
| H17 | 0.521 | -1.000 | -3.023 |
| H18 | -2.813 | -0.252 | -1.961 |
| H19 | -2.002 | -1.464 | -1.188 |
| H20 | -2.688 | -0.097 | -0.203 |
| H21 | -1.842 | 2.706 | -2.256 |
| H22 | -0.115 | 3.301 | -1.776 |
| H23 | -1.765 | 2.830 | -0.652 |
| H24 | 1.209 | 1.331 | -0.269 |
| H25 | -0.248 | 2.267 | 1.211 |
| H26 | -1.028 | 0.989 | 3.272 |
| H27 | 0.690 | -1.306 | 3.233 |
| H28 | -0.988 | -1.684 | 3.037 |
| H29 | 0.557 | -2.653 | 1.302 |
| H30 | -1.013 | -1.995 | 0.644 |
| H31 | 1.085 | -1.395 | -0.561 |

Relaxed:
| atom | x (Å) | y (Å) | z (Å) |
| --- | --- | --- | --- |
| C1 | 0.272 | 0.150 | -2.889 |
| Si2 | -0.642 | 0.679 | -1.347 |
| C3 | -2.176 | -0.365 | -1.130 |
| C4 | -1.129 | 2.476 | -1.503 |
| C5 | 0.530 | 0.516 | 0.138 |
| C6 | -0.093 | 1.092 | 1.377 |
| C7 | -0.384 | 0.398 | 2.481 |
| C8 | -0.091 | -1.063 | 2.627 |
| C9 | 0.146 | -1.727 | 1.275 |
| C10 | 1.053 | -0.917 | 0.345 |
| C11 | 2.490 | -0.910 | 0.818 |
| F12 | 2.681 | -0.220 | 1.947 |
| F13 | 2.942 | -2.154 | 1.039 |
| F14 | 3.300 | -0.368 | -0.107 |
| H15 | -0.347 | 0.323 | -3.770 |
| H16 | 1.196 | 0.715 | -3.016 |
| H17 | 0.530 | -0.911 | -2.875 |
| H18 | -2.895 | -0.140 | -1.919 |
| H19 | -1.955 | -1.431 | -1.184 |
| H20 | -2.656 | -0.166 | -0.171 |
| H21 | -1.735 | 2.626 | -2.397 |
| H22 | -0.253 | 3.121 | -1.585 |
| H23 | -1.715 | 2.811 | -0.647 |
| H24 | 1.372 | 1.158 | -0.146 |
| H25 | -0.319 | 2.151 | 1.351 |
| H26 | -0.825 | 0.913 | 3.325 |
| H27 | 0.779 | -1.195 | 3.277 |
| H28 | -0.921 | -1.561 | 3.130 |
| H29 | 0.549 | -2.731 | 1.403 |
| H30 | -0.815 | -1.831 | 0.769 |
| H31 | 1.108 | -1.439 | -0.614 |

## C#C/C=C/O[C@H](C=C)CC#N

9.2 kcal/mol higher:
| atom | x (Å) | y (Å) | z (Å) |
| --- | --- | --- | --- |
| C1 | -0.747 | 2.760 | 3.474 |
| C2 | -0.484 | 2.029 | 2.556 |
| C3 | -0.153 | 1.164 | 1.456 |
| C4 | -0.993 | 0.226 | 1.037 |
| O5 | -0.841 | -0.663 | 0.031 |
| C6 | 0.451 | -0.766 | -0.595 |
| C7 | 0.660 | 0.354 | -1.628 |
| C8 | -0.269 | 1.142 | -2.029 |
| C9 | 0.552 | -2.107 | -1.222 |
| C10 | 0.525 | -3.176 | -0.251 |
| N11 | 0.541 | -4.037 | 0.589 |
| H12 | -0.950 | 3.426 | 4.296 |
| H13 | 0.788 | 1.319 | 0.946 |
| H14 | -1.938 | 0.069 | 1.506 |
| H15 | 1.253 | -0.630 | 0.211 |
| H16 | 1.661 | 0.334 | -2.042 |
| H17 | -0.055 | 1.892 | -2.814 |
| H18 | -1.264 | 1.154 | -1.620 |
| H19 | -0.267 | -2.238 | -1.863 |
| H20 | 1.490 | -2.211 | -1.826 |

Relaxed:
| atom | x (Å) | y (Å) | z (Å) |
| --- | --- | --- | --- |
| C1 | -0.728 | 2.742 | 3.461 |
| C2 | -0.472 | 2.009 | 2.536 |
| C3 | -0.142 | 1.167 | 1.438 |
| C4 | -0.986 | 0.205 | 1.036 |
| O5 | -0.805 | -0.678 | 0.027 |
| C6 | 0.469 | -0.732 | -0.590 |
| C7 | 0.668 | 0.331 | -1.633 |
| C8 | -0.279 | 1.166 | -2.046 |
| C9 | 0.554 | -2.115 | -1.234 |
| C10 | 0.544 | -3.184 | -0.235 |
| N11 | 0.554 | -4.019 | 0.562 |
| H12 | -0.959 | 3.381 | 4.276 |
| H13 | 0.795 | 1.347 | 0.933 |
| H14 | -1.941 | 0.049 | 1.516 |
| H15 | 1.241 | -0.648 | 0.181 |
| H16 | 1.662 | 0.370 | -2.063 |
| H17 | -0.074 | 1.898 | -2.814 |
| H18 | -1.272 | 1.145 | -1.620 |
| H19 | -0.294 | -2.239 | -1.906 |
| H20 | 1.467 | -2.192 | -1.823 |

## COCc1cc(C=O)on1

24.7 kcal/mol higher:
| atom | x (Å) | y (Å) | z (Å) |
| --- | --- | --- | --- |
| C1 | 1.817 | -1.826 | 0.578 |
| O2 | 1.480 | -0.840 | 1.536 |
| C3 | 1.497 | 0.318 | 0.817 |
| C4 | 0.325 | 0.667 | 0.059 |
| C5 | -1.055 | 0.466 | 0.323 |
| C6 | -1.648 | 0.786 | -0.855 |
| C7 | -3.049 | 0.804 | -1.297 |
| O8 | -3.962 | 0.495 | -0.568 |
| O9 | -0.722 | 1.151 | -1.764 |
| N10 | 0.527 | 1.064 | -1.175 |
| H11 | 2.818 | -1.647 | 0.175 |
| H12 | 1.800 | -2.782 | 1.092 |
| H13 | 1.103 | -1.847 | -0.248 |
| H14 | 1.409 | 1.143 | 1.827 |
| H15 | 2.409 | 0.661 | 0.443 |
| H16 | -1.527 | 0.133 | 1.228 |
| H17 | -3.209 | 1.118 | -2.340 |

Relaxed:
| atom | x (Å) | y (Å) | z (Å) |
| --- | --- | --- | --- |
| C1 | 1.817 | -1.826 | 0.578 |
| O2 | 1.480 | -0.840 | 1.536 |
| C3 | 1.482 | 0.456 | 0.986 |
| C4 | 0.325 | 0.667 | 0.059 |
| C5 | -1.055 | 0.466 | 0.323 |
| C6 | -1.648 | 0.786 | -0.855 |
| C7 | -3.049 | 0.804 | -1.297 |
| O8 | -3.962 | 0.495 | -0.568 |
| O9 | -0.722 | 1.151 | -1.764 |
| N10 | 0.527 | 1.064 | -1.175 |
| H11 | 2.818 | -1.647 | 0.175 |
| H12 | 1.800 | -2.782 | 1.092 |
| H13 | 1.103 | -1.847 | -0.248 |
| H14 | 1.409 | 1.143 | 1.827 |
| H15 | 2.409 | 0.661 | 0.443 |
| H16 | -1.527 | 0.133 | 1.228 |
| H17 | -3.209 | 1.118 | -2.340 |